# Enthalpies of isomers of C6H8N4O (calculated, isolated molecules, 298.15 K, machine-learned potential, ±0.2 kcal/mol)

isomer: relative enthalpy (kcal/mol)
CN/C=C\C(=O)n1ccnn1: 0.0
CN/C=C/C(=O)n1ccnn1: 2.5